Reaction enthalpies from bond strengths, computed (gas phase, 298.15 K, bond dissociation enthalpies in kcal/mol, ±0.5 kcal/mol):

C#CCC=CCF + chlorine, ClCl -> FCC=CCl + chloromethylacetylene, C#CCCl: ΔH -16.1 kcal/mol
  broken: C-C in C#CCC=CCF 90.5, Cl-Cl in chlorine, ClCl 57.8
  formed: C-Cl in FCC=CCl 94.8, C-Cl in chloromethylacetylene, C#CCCl 69.6

CC(=O)On1cccc1 + water, O -> acetic acid, CC(=O)O + On1cccc1: ΔH -0.6 kcal/mol
  broken: C-O in CC(=O)On1cccc1 66.4, O-H in water, O 118.6
  formed: C-O in acetic acid, CC(=O)O 109.3, O-H in On1cccc1 76.3

COCCCC(Br)c1ccco1 + chloromethane, CCl -> CC(Br)c1ccco1 + COCCCCl: ΔH -1.9 kcal/mol
  broken: C-C in COCCCC(Br)c1ccco1 77.2, C-Cl in chloromethane, CCl 83.6
  formed: C-C in CC(Br)c1ccco1 76.9, C-Cl in COCCCCl 85.8

C=CC=C(C(=O)P(C)C)c1ccc([N+](=O)[O-])cc1 + hydrogen bromide, Br -> O=[N+]([O-])c1ccc(Br)cc1 + C=CC=CC(=O)P(C)C: ΔH 11.4 kcal/mol
  broken: C-C in C=CC=C(C(=O)P(C)C)c1ccc([N+](=O)[O-])cc1 114.6, Br-H in hydrogen bromide, Br 87.2
  formed: C-Br in O=[N+]([O-])c1ccc(Br)cc1 81.8, C-H in C=CC=CC(=O)P(C)C 108.6